Calculated conformers of O=C(O)[C@@H]1CC[C@H](/N=N/[C@@H]2CC[C@H]2B(O)O)Cc2ccccc21 (gas phase, atoms numbered as in the SMILES, hydrogens last, machine-learned potential, ±0.4 kJ/mol)

| conformer | shape | ΔE (kJ/mol) |
| --- | --- | --- |
| 1 | O1-C2-O3-H24 0°; O1-C2-C4-C5 127°; C6-C7-N8-N9 117°; N8-N9-C10-C11 146°; C12-C13-B14-O15 -18°; hydrogen bond O16-H···N8 2.05 Å | 0.0 |
| 2 | O1-C2-O3-H24 1°; O1-C2-C4-C5 28°; C6-C7-N8-N9 110°; N8-N9-C10-C11 140°; C12-C13-B14-O15 165°; hydrogen bond O15-H···N8 2.08 Å | 12.9 |
| 3 | O1-C2-O3-H24 0°; O1-C2-C4-C5 125°; C6-C7-N8-N9 113°; N8-N9-C10-C11 102°; C12-C13-B14-O15 137° | 21.8 |
| 4 | O1-C2-O3-H24 2°; O1-C2-C4-C5 31°; C6-C7-N8-N9 129°; N8-N9-C10-C11 -137°; C12-C13-B14-O15 15° | 38.1 |
| 5 | O1-C2-O3-H24 -1°; O1-C2-C4-C5 -120°; C6-C7-N8-N9 139°; N8-N9-C10-C11 -8°; C12-C13-B14-O15 67° | 39.6 |